Calculated electron affinities of radicals (isolated molecules, 298.15 K, machine-learned potential, ±0.5 kcal/mol)

radical: anion; electron affinity (kcal/mol)
[O]B(O)n1nnc(O)n1: [O-]B(O)n1nnc(O)n1; 95.4
[O]c1nnn(B(O)O)n1: [O-]c1nnn(B(O)O)n1; 73.1
OC(C[S])c1cnsn1: OC(C[S-])c1cnsn1; 65.9
[O]C(F)(F)c1nnon1: [O-]C(F)(F)c1nnon1; 108.8
OC([S])Cc1cnoc1: OC([S-])Cc1cnoc1; 64.8
[O]C1(C(F)F)CCC1: [O-]C1(C(F)F)CCC1; 57.2
[O]C1CC(C(F)(F)F)C1: [O-]C1CC(C(F)(F)F)C1; 55.4